Bond dissociation enthalpies, computed (isolated molecules, 298.15 K, ±0.5 kcal/mol)

O=CCNS(=O)(=O)c1cccc(S)c1

| bond | radicals formed | bond dissociation enthalpy (kcal/mol) |
| --- | --- | --- |
| C-C | [CH]=O (formyl radical) + [CH2]NS(=O)(=O)c1cccc(S)c1 | 78.6 |
| C-N | [CH2]C=O + [NH]S(=O)(=O)c1cccc(S)c1 | 84.7 |
| N-S | [NH]CC=O + O=[S](=O)c1cccc(S)c1 | 74.3 |
| C-S | O=CCN[S](=O)=O + Sc1c[c]ccc1 | 85.2 |
| C-S | O=CCNS(=O)(=O)c1c[c]ccc1 + [SH] (sulfanyl radical) | 87.9 |
| C-H | O=[C]CNS(=O)(=O)c1cccc(S)c1 + [H] (hydrogen atom) | 90.4 |
| C-H | O=C[CH]NS(=O)(=O)c1cccc(S)c1 + [H] (hydrogen atom) | 80.9 |
| N-H | O=CC[N]S(=O)(=O)c1cccc(S)c1 + [H] (hydrogen atom) | 104.8 |
| C-H | O=CCNS(=O)(=O)c1[c]ccc(S)c1 + [H] (hydrogen atom) | 114.8 |
| C-H | O=CCNS(=O)(=O)c1c[c]cc(S)c1 + [H] (hydrogen atom) | 113.2 |
| C-H | O=CCNS(=O)(=O)c1cc[c]c(S)c1 + [H] (hydrogen atom) | 113.7 |
| S-H | O=CCNS(=O)(=O)c1cccc([S])c1 + [H] (hydrogen atom) | 81.9 |
| C-H | O=CCNS(=O)(=O)c1[c]c(S)ccc1 + [H] (hydrogen atom) | 114.2 |

OOc1cccc(CC2CC2)c1

| bond | radicals formed | bond dissociation enthalpy (kcal/mol) |
| --- | --- | --- |
| O-O | [OH] (hydroxyl radical) + [O]c1cccc(CC2CC2)c1 | 22.3 |
| C-O | [O]O + [c]1cccc(CC2CC2)c1 | 83.3 |
| C-C | OOc1c[c]ccc1 + [CH2]C1CC1 | 99.9 |
| C-C | [CH2]c1cccc(OO)c1 + [CH]1CC1 | 86.2 |
| O-H | [O]Oc1cccc(CC2CC2)c1 + [H] (hydrogen atom) | 85.6 |
| C-H | OOc1[c]ccc(CC2CC2)c1 + [H] (hydrogen atom) | 114.5 |
| C-H | OOc1c[c]cc(CC2CC2)c1 + [H] (hydrogen atom) | 112.5 |
| C-H | OOc1cc[c]c(CC2CC2)c1 + [H] (hydrogen atom) | 113.5 |
| C-H | OOc1cccc([CH]C2CC2)c1 + [H] (hydrogen atom) | 85.9 |
| C-H | OOc1cccc(C[C]2CC2)c1 + [H] (hydrogen atom) | 105.7 |
| C-H | OOc1cccc(CC2[CH]C2)c1 + [H] (hydrogen atom) | 108.7 |
| C-H | OOc1[c]c(CC2CC2)ccc1 + [H] (hydrogen atom) | 114.0 |

C#CCC=C=O

| bond | radicals formed | bond dissociation enthalpy (kcal/mol) |
| --- | --- | --- |
| C-C | [C]#C + [CH2]C=C=O | 111.8 |
| C-C | C#C[CH2] + [CH]=C=O | 79.2 |
| C-H | [C]#CCC=C=O + [H] (hydrogen atom) | 133.3 |
| C-H | C#C[CH]C=C=O + [H] (hydrogen atom) | 79.5 |
| C-H | C#CC[C]=C=O + [H] (hydrogen atom) | 102.5 |

CC(=O)NCNC(=O)c1cccc(C2CC2)c1

| bond | radicals formed | bond dissociation enthalpy (kcal/mol) |
| --- | --- | --- |
| C-C | [CH3] (methyl radical) + O=[C]NCNC(=O)c1cccc(C2CC2)c1 | 89.4 |
| C-N | C[C]=O (acetyl radical) + [NH]CNC(=O)c1cccc(C2CC2)c1 | 99.2 |
| C-N | CC([NH])=O + [CH2]NC(=O)c1cccc(C2CC2)c1 | 93.5 |
| C-N | [CH2]NC(C)=O + [NH]C(=O)c1cccc(C2CC2)c1 | 93.0 |
| C-N | CC(=O)NC[NH] + O=[C]c1cccc(C2CC2)c1 | 99.2 |
| C-C | CC(=O)NCN[C]=O + [c]1cccc(C2CC2)c1 | 102.8 |
| C-C | CC(=O)NCNC(=O)c1c[c]ccc1 + [CH]1CC1 | 113.3 |
| C-H | [CH2]C(=O)NCNC(=O)c1cccc(C2CC2)c1 + [H] (hydrogen atom) | 98.3 |
| N-H | CC(=O)[N]CNC(=O)c1cccc(C2CC2)c1 + [H] (hydrogen atom) | 109.9 |
| C-H | CC(=O)N[CH]NC(=O)c1cccc(C2CC2)c1 + [H] (hydrogen atom) | 91.2 |
| N-H | CC(=O)NC[N]C(=O)c1cccc(C2CC2)c1 + [H] (hydrogen atom) | 109.3 |
| C-H | CC(=O)NCNC(=O)c1[c]ccc(C2CC2)c1 + [H] (hydrogen atom) | 111.8 |
| C-H | CC(=O)NCNC(=O)c1c[c]cc(C2CC2)c1 + [H] (hydrogen atom) | 112.8 |
| C-H | CC(=O)NCNC(=O)c1cc[c]c(C2CC2)c1 + [H] (hydrogen atom) | 112.5 |
| C-H | CC(=O)NCNC(=O)c1cccc([C]2CC2)c1 + [H] (hydrogen atom) | 98.1 |
| C-H | CC(=O)NCNC(=O)c1cccc(C2[CH]C2)c1 + [H] (hydrogen atom) | 108.3 |
| C-H | CC(=O)NCNC(=O)c1[c]c(C2CC2)ccc1 + [H] (hydrogen atom) | 110.9 |

C=C(C)[SiH2]COc1ccccc1

| bond | radicals formed | bond dissociation enthalpy (kcal/mol) |
| --- | --- | --- |
| C-C | C=[C][SiH2]COc1ccccc1 + [CH3] (methyl radical) | 93.2 |
| C-Si | C=[C]C + [SiH2]COc1ccccc1 | 95.8 |
| C-Si | C=C(C)[SiH2] + [CH2]Oc1ccccc1 | 80.4 |
| C-O | [CH2][SiH2]C(=C)C + [O]c1ccccc1 (phenoxy radical) | 60.7 |
| C-O | C=C(C)[SiH2]C[O] + [c]1ccccc1 (phenyl radical) | 93.4 |
| C-H | [CH]=C(C)[SiH2]COc1ccccc1 + [H] (hydrogen atom) | 108.2 |
| C-H | [CH2]C(=C)[SiH2]COc1ccccc1 + [H] (hydrogen atom) | 88.6 |
| Si-H | C=C(C)[SiH]COc1ccccc1 + [H] (hydrogen atom) | 92.1 |
| C-H | C=C(C)[SiH2][CH]Oc1ccccc1 + [H] (hydrogen atom) | 91.5 |
| C-H | C=C(C)[SiH2]COc1[c]cccc1 + [H] (hydrogen atom) | 112.6 |
| C-H | C=C(C)[SiH2]COc1c[c]ccc1 + [H] (hydrogen atom) | 112.6 |
| C-H | C=C(C)[SiH2]COc1cc[c]cc1 + [H] (hydrogen atom) | 113.7 |

CC(=O)CSCC(F)(F)F

| bond | radicals formed | bond dissociation enthalpy (kcal/mol) |
| --- | --- | --- |
| C-C | [CH3] (methyl radical) + O=[C]CSCC(F)(F)F | 85.3 |
| C-C | C[C]=O (acetyl radical) + [CH2]SCC(F)(F)F | 77.5 |
| C-S | [CH2]C(C)=O + FC(F)(F)C[S] | 69.2 |
| C-S | CC(=O)C[S] + [CH2]C(F)(F)F | 76.1 |
| C-C | [CH2]SCC(C)=O + F[C](F)F | 92.1 |
| C-F | CC(=O)CSC[C](F)F + [F] (fluorine atom) | 125.9 |
| C-H | [CH2]C(=O)CSCC(F)(F)F + [H] (hydrogen atom) | 96.3 |
| C-H | CC(=O)[CH]SCC(F)(F)F + [H] (hydrogen atom) | 86.4 |
| C-H | CC(=O)CS[CH]C(F)(F)F + [H] (hydrogen atom) | 95.4 |

O=C(O)CC(O)CC(F)(F)F

| bond | radicals formed | bond dissociation enthalpy (kcal/mol) |
| --- | --- | --- |
| C-O | O=[C]CC(O)CC(F)(F)F + [OH] (hydroxyl radical) | 110.9 |
| C-C | O=[C]O + [CH2]C(O)CC(F)(F)F | 95.7 |
| C-C | [CH2]C(=O)O + O[CH]CC(F)(F)F | 84.5 |
| C-O | O=C(O)C[CH]CC(F)(F)F + [OH] (hydroxyl radical) | 97.1 |
| C-C | O=C(O)C[CH]O + [CH2]C(F)(F)F | 88.6 |
| C-C | [CH2]C(O)CC(=O)O + F[C](F)F | 100.9 |
| C-F | O=C(O)CC(O)C[C](F)F + [F] (fluorine atom) | 126.8 |
| O-H | [O]C(=O)CC(O)CC(F)(F)F + [H] (hydrogen atom) | 112.0 |
| C-H | O=C(O)[CH]C(O)CC(F)(F)F + [H] (hydrogen atom) | 97.0 |
| C-H | O=C(O)C[C](O)CC(F)(F)F + [H] (hydrogen atom) | 94.0 |
| O-H | [O]C(CC(=O)O)CC(F)(F)F + [H] (hydrogen atom) | 109.5 |
| C-H | O=C(O)CC(O)[CH]C(F)(F)F + [H] (hydrogen atom) | 102.8 |

NC(=O)C1CCC(=O)C(CO)C1

| bond | radicals formed | bond dissociation enthalpy (kcal/mol) |
| --- | --- | --- |
| C-N | [NH2] (amino radical) + O=[C]C1CCC(=O)C(CO)C1 | 98.4 |
| C-C | N[C]=O + O=C1CC[CH]CC1CO | 85.9 |
| C-C | NC(=O)C1C[CH]C(=O)CC1 + [CH2]O | 82.4 |
| C-O | [CH2]C1CC(C(N)=O)CCC1=O + [OH] (hydroxyl radical) | 96.9 |
| N-H | [NH]C(=O)C1CCC(=O)C(CO)C1 + [H] (hydrogen atom) | 112.5 |
| C-H | NC(=O)[C]1CCC(=O)C(CO)C1 + [H] (hydrogen atom) | 93.1 |
| C-H | NC(=O)C1[CH]CC(=O)C(CO)C1 + [H] (hydrogen atom) | 99.3 |
| C-H | NC(=O)C1C[CH]C(=O)C(CO)C1 + [H] (hydrogen atom) | 91.1 |
| C-H | NC(=O)C1CCC(=O)[C](CO)C1 + [H] (hydrogen atom) | 89.7 |
| C-H | NC(=O)C1CCC(=O)C([CH]O)C1 + [H] (hydrogen atom) | 95.2 |
| O-H | NC(=O)C1CCC(=O)C(C[O])C1 + [H] (hydrogen atom) | 107.1 |
| C-H | NC(=O)C1[CH]C(CO)C(=O)CC1 + [H] (hydrogen atom) | 99.6 |